Bond dissociation enthalpies, computed (isolated molecules, 298.15 K, machine-learned potential, ±0.5 kcal/mol):

CCc1cc2cccc(Br)c2[nH]1

| bond | radicals formed | bond dissociation enthalpy (kcal/mol) |
| --- | --- | --- |
| C-H | CCc1[c]c2cccc(Br)c2[nH]1 + [H] | 119.9 |
| C-H | CCc1cc2cc[c]c(Br)c2[nH]1 + [H] | 114.3 |
| C-H | CCc1cc2[c]ccc(Br)c2[nH]1 + [H] | 113.5 |
| C-H | CCc1cc2c[c]cc(Br)c2[nH]1 + [H] | 113.1 |
| C-C | [CH2]C + Brc1cccc2c[c][nH]c12 | 110.6 |
| C-H | [CH2]Cc1cc2cccc(Br)c2[nH]1 + [H] | 101.4 |
| N-H | CCC1=Cc2cccc(Br)c2[N]1 + [H] | 93.8 |
| C-H | C[CH]c1cc2cccc(Br)c2[nH]1 + [H] | 84.9 |
| C-Br | CCc1cc2ccc[c]c2[nH]1 + [Br] | 84.5 |
| C-C | [CH3] + [CH2]c1cc2cccc(Br)c2[nH]1 | 75.0 |

C#CCC(C)Br

| bond | radicals formed | bond dissociation enthalpy (kcal/mol) |
| --- | --- | --- |
| C-H | [C]#CCC(C)Br + [H] | 133.5 |
| C-C | [C]#C + [CH2]C(C)Br | 122.7 |
| C-H | C#CCC([CH2])Br + [H] | 100.3 |
| C-H | C#CC[C](C)Br + [H] | 98.3 |
| C-C | C#CC[CH]Br + [CH3] | 91.0 |
| C-H | C#C[CH]C(C)Br + [H] | 88.6 |
| C-C | C#C[CH2] + C[CH]Br | 77.9 |
| C-Br | C#CC[CH]C + [Br] | 71.6 |

O=C(O)c1cccc2cc[nH]c12

| bond | radicals formed | bond dissociation enthalpy (kcal/mol) |
| --- | --- | --- |
| C-H | O=C(O)c1cccc2[c]c[nH]c12 + [H] | 120.2 |
| C-H | O=C(O)c1cccc2c[c][nH]c12 + [H] | 119.4 |
| C-H | O=C(O)c1[c]ccc2cc[nH]c12 + [H] | 114.2 |
| C-H | O=C(O)c1c[c]cc2cc[nH]c12 + [H] | 113.4 |
| C-H | O=C(O)c1cc[c]c2cc[nH]c12 + [H] | 112.9 |
| C-C | O=[C]O + [c]1cccc2cc[nH]c12 | 112.5 |
| O-H | [O]C(=O)c1cccc2cc[nH]c12 + [H] | 111.2 |
| C-O | O=[C]c1cccc2cc[nH]c12 + [OH] | 110.2 |
| N-H | O=C(O)c1cccc2c1[N]C=C2 + [H] | 101.6 |

CC(Cl)C1CCC1

| bond | radicals formed | bond dissociation enthalpy (kcal/mol) |
| --- | --- | --- |
| C-H | [CH2]C(Cl)C1CCC1 + [H] | 101.6 |
| C-H | CC(Cl)C1[CH]CC1 + [H] | 100.7 |
| C-H | CC(Cl)C1C[CH]C1 + [H] | 100.1 |
| C-H | CC(Cl)[C]1CCC1 + [H] | 97.3 |
| C-H | C[C](Cl)C1CCC1 + [H] | 96.0 |
| C-C | C[CH]Cl + [CH]1CCC1 | 89.9 |
| C-C | [CH3] + Cl[CH]C1CCC1 | 88.1 |
| C-Cl | C[CH]C1CCC1 + [Cl] | 85.7 |

O=NOc1ncccc1S

| bond | radicals formed | bond dissociation enthalpy (kcal/mol) |
| --- | --- | --- |
| C-H | O=NOc1nc[c]cc1S + [H] | 114.3 |
| C-H | O=NOc1ncc[c]c1S + [H] | 113.0 |
| C-H | O=NOc1n[c]ccc1S + [H] | 108.9 |
| C-S | O=NOc1[c]cccn1 + [SH] | 89.9 |
| S-H | O=NOc1ncccc1[S] + [H] | 82.6 |
| C-O | [O]N=O + Sc1[c]nccc1 | 71.9 |
| N-O | [N]=O + [O]c1ncccc1S | 17.0 |

COc1ccc(CC(=O)F)cc1

| bond | radicals formed | bond dissociation enthalpy (kcal/mol) |
| --- | --- | --- |
| C-F | COc1ccc(C[C]=O)cc1 + [F] | 120.9 |
| C-H | COc1[c]cc(CC(=O)F)cc1 + [H] | 112.8 |
| C-H | COc1c[c]c(CC(=O)F)cc1 + [H] | 112.6 |
| C-O | C[O] + O=C(F)Cc1cc[c]cc1 | 102.0 |
| C-C | COc1cc[c]cc1 + [CH2]C(=O)F | 98.7 |
| C-H | [CH2]Oc1ccc(CC(=O)F)cc1 + [H] | 97.8 |
| C-C | [CH2]c1ccc(OC)cc1 + O=[C]F | 82.9 |
| C-H | COc1ccc([CH]C(=O)F)cc1 + [H] | 81.6 |
| C-O | [CH3] + [O]c1ccc(CC(=O)F)cc1 | 65.7 |

CC(C)CC(C)C

| bond | radicals formed | bond dissociation enthalpy (kcal/mol) |
| --- | --- | --- |
| C-H | [CH2]C(C)CC(C)C + [H] | 101.8 |
| C-H | CC(C)[CH]C(C)C + [H] | 99.4 |
| C-H | C[C](C)CC(C)C + [H] | 96.4 |
| C-C | [CH3] + C[CH]CC(C)C | 87.7 |
| C-C | C[CH]C + [CH2]C(C)C | 87.1 |

C=CCC1CCC(=O)N1

| bond | radicals formed | bond dissociation enthalpy (kcal/mol) |
| --- | --- | --- |
| C-H | [CH]=CCC1CCC(=O)N1 + [H] | 111.8 |
| N-H | C=CCC1CCC(=O)[N]1 + [H] | 109.0 |
| C-H | C=[C]CC1CCC(=O)N1 + [H] | 108.1 |
| C-C | [CH]=C + [CH2]C1CCC(=O)N1 | 101.5 |
| C-H | C=CCC1[CH]CC(=O)N1 + [H] | 98.4 |
| C-H | C=CCC1C[CH]C(=O)N1 + [H] | 95.5 |
| C-H | C=CC[C]1CCC(=O)N1 + [H] | 92.1 |
| C-H | C=C[CH]C1CCC(=O)N1 + [H] | 86.9 |
| C-C | [CH2]C=C + O=C1CC[CH]N1 | 70.4 |